# Computed acidities of Cc1ccc(CO)s1 (gas phase, 298.15 K, from a machine-learned potential, ±1.9 kJ/mol)

ion formed: atom; deprotonation enthalpy (kJ/mol)
Cc1ccc(C[O-])s1: O; 1543.2